Bonds broken and formed, computed (gas phase, 298.15 K, bond dissociation enthalpies in kJ/mol, from a machine-learned potential, ±2 kJ/mol)

OCC(O)Br + ammonia (N) -> NC(O)(Br)CO + hydrogen ([H][H]): ΔH 41.1 kJ/mol
  broken: C-H in OCC(O)Br 412.6, N-H in ammonia (N) 448.6
  formed: C-N in NC(O)(Br)CO 384.7, H-H in hydrogen ([H][H]) 435.4

COc1ccc(CC(N)=O)cc1 + chlorine (ClCl) -> hydrogen chloride (Cl) + NC(=O)Cc1ccc(OCCl)cc1: ΔH -125.8 kJ/mol
  broken: H-C in COc1ccc(CC(N)=O)cc1 409.3, Cl-Cl in chlorine (ClCl) 242.0
  formed: H-Cl in hydrogen chloride (Cl) 431.1, C-Cl in NC(=O)Cc1ccc(OCCl)cc1 346.0